## Geometry (computed, gas phase, Å, at the energy minimum)

50
C14H27N3O2S4
H -1.12 -0.66 2.40
C 0.76 -3.70 -1.40
N -0.12 -0.75 2.54
H -0.40 1.59 0.41
C 0.34 -2.06 2.11
H 0.63 -4.74 -1.71
H -3.52 2.64 2.67
H -0.24 -2.88 2.54
C -0.36 3.14 -1.09
H 2.23 -1.59 -0.27
H 1.48 -0.38 0.75
C 0.42 -3.58 0.09
C 0.74 -1.17 -2.53
H 0.04 -0.61 3.53
H -1.81 1.61 -0.65
O -1.91 -3.86 0.70
C 1.28 -1.12 -0.02
S 1.67 1.17 -1.46
H 0.91 2.96 -2.81
H 0.32 -0.58 -3.35
N -1.23 4.00 -1.89
H -1.52 4.39 2.60
S -0.15 5.14 0.84
H 1.19 -4.37 1.79
C 0.41 2.28 -2.12
C 0.64 4.04 -0.36
H -0.21 3.23 2.31
S -0.25 -2.69 -2.51
H -2.01 3.47 -2.26
H -1.60 4.74 -1.32
H -0.83 -5.41 0.01
H 3.24 -4.56 0.40
C 0.29 -2.13 0.58
H -0.30 1.69 -2.70
H 1.76 -1.43 -2.80
H 1.38 -2.17 2.44
S -2.77 1.78 1.97
O 2.70 -3.83 0.71
H 1.38 3.42 0.16
H -0.31 -0.08 -1.01
C -1.11 2.25 -0.10
C 0.72 -0.37 -1.23
C -1.89 3.02 0.97
H 1.15 4.68 -1.07
H 1.80 -3.44 -1.56
H -0.72 -1.82 0.30
N 1.39 -4.43 0.80
C -0.89 -4.34 0.29
H -2.64 3.65 0.50
C -0.96 3.86 1.83

Structure: NC[C@H]1C[C@@H](SC[C@]2(N)CSC[C@H](S)C2)CSC[C@@]1(C=O)NO

25
C6H15NO2Si
H -2.21 0.17 -3.55
H 3.18 -1.44 2.83
C -1.97 -0.62 -0.40
H -2.99 -1.02 -0.25
H 0.13 1.84 -1.04
C -1.57 0.21 0.80
C 0.04 1.96 0.04
H 0.93 2.43 0.43
H 3.17 -2.30 0.56
H -1.66 -0.41 1.69
C 2.22 0.29 0.89
Si 3.36 -1.11 1.41
O -1.93 0.20 -1.55
N -0.20 0.70 0.71
C -2.26 -0.52 -2.71
H -2.23 1.07 0.88
H -1.29 -1.47 -0.52
H 2.42 0.57 -0.15
H -0.81 2.62 0.23
H -1.55 -1.34 -2.88
H -3.27 -0.93 -2.65
H 2.42 1.18 1.49
H 4.75 -0.63 1.23
O 0.55 -1.29 1.48
C 0.79 -0.16 1.05

Structure: COCCN(C)C(=O)C[SiH3]